Torsional profiles of Cc1ccc([C@@H]2CCC(=O)N2)cc1, computed (isolated molecules, the rest relaxed at each angle, atoms numbered as in the SMILES, hydrogens last, machine-learned potential, ±0.004 eV)

| C4-C5-C6-C7 angle (degrees) | relative energy (eV) |
| --- | --- |
| -150 | 0.076 |
| -120 | 0.010 |
| -90 | 0.008 |
| -60 | 0.064 |
| -30 | 0.118 |
| 0 | 0.114 |
| 30 | 0.082 |
| 60 | 0.009 |
| 90 | 0.010 |
| 120 | 0.064 |
| 150 | 0.118 |
| 180 | 0.115 |